Enthalpies of isomers (computed, isolated molecules, 298.15 K)

**C15H22N2O (±0.012 eV)**

isomer,ΔH relative to the lowest isomer listed (eV)
C(=C/n1ccnc1)/[C@H]1CCC[C@@H]2CCCO[C@H]2C1,0.044
C(=C/n1ccnc1)/[C@H]1CCC[C@H]2CCCO[C@@H]2C1,0.000
C(=C\n1ccnc1)/[C@H]1CCC[C@H]2CCCO[C@H]2C1,0.068
C(=C/n1ccnc1)/[C@H]1CCC[C@H]2CCCO[C@H]2C1,0.138

**C10H11NO2 (±0.01 eV)**

isomer,ΔH relative to the lowest isomer listed (eV)
C=CC[C@H]1C(=O)N[C@@H]1c1ccco1,0.000
C=CC[C@H]1C(=O)N[C@H]1c1ccco1,0.028

**C5H9BrO (±0.007 eV)**

isomer,ΔH relative to the lowest isomer listed (eV)
OCC[C@H]1C[C@@H]1Br,0.000
OCC[C@H]1C[C@H]1Br,0.022

**C11H18N6O3 (±0.013 eV)**

isomer,ΔH relative to the lowest isomer listed (eV)
CC(=O)[C@H]1CNCCC[C@@H](OC(=O)c2nnn[nH]2)[C@@H]1N,0.105
CC(=O)[C@H]1CNCCC[C@H](OC(=O)c2nnn[nH]2)[C@@H]1N,0.017
CC(=O)[C@H]1CNCCC[C@@H](OC(=O)c2nnn[nH]2)[C@H]1N,0.000
CC(=O)[C@H]1CNCCC[C@H](OC(=O)c2nnn[nH]2)[C@H]1N,0.098

**C14H17N7S (±0.014 eV)**

isomer,ΔH relative to the lowest isomer listed (eV)
CS[C@H]1Cc2ncnnc2[C@@H](N(C)C)N1C#Cc1cc[nH]n1,0.081
CS[C@H]1Cc2ncnnc2[C@H](N(C)C)N1C#Cc1cc[nH]n1,0.000

**C5H7NOS (±0.016 eV)**

isomer,ΔH relative to the lowest isomer listed (eV)
C=C/C=N/C(=O)CS,0.935
CSC(=O)CCC#N,0.000
C#CCNC(=O)CS,1.451
C#CCC(=O)NCS,1.308

**C12H17ClO (±0.03 eV)**

isomer,ΔH relative to the lowest isomer listed (eV)
CC(C)(C)[C@H](CO)c1ccccc1Cl,0.080
OCC[C@H](Cl)CCCc1ccccc1,0.000
CC(C)(C)C[C@H](Cl)Oc1ccccc1,0.063

**C10H18O (±0.009 eV)**

isomer,ΔH relative to the lowest isomer listed (eV)
C[C@H]1CO[C@@H]2CCCC[C@H]2C1,0.000
C[C@H]1CO[C@H]2CCCC[C@H]2C1,0.331
C[C@H]1CO[C@H]2CCCC[C@@H]2C1,0.285
C[C@H]1CO[C@@H]2CCCC[C@@H]2C1,0.062